## Calculated isomers of C5H9N3 (gas phase, 298.15 K, machine-learned potential, ±0.18 kcal/mol)

isomer: enthalpy above the lowest of these (kcal/mol)
- N#CC/N=C\CCN: 3.2
- N#CC/N=C/CCN: 0.0